Tautomers, calculated (gas phase, 298.15 K, machine-learned potential, ±1.5 kJ/mol)

| tautomer A | tautomer B | ΔH (A to B) (kJ/mol) | ΔG (A to B) (kJ/mol) |
| --- | --- | --- | --- |
| CP(C)c1cnn[nH]1 | CP(C)c1cn[nH]n1 | -11.2 | -10.8 |
| CP(C)c1c[nH]nn1 | CP(C)c1cn[nH]n1 | -10.0 | -9.9 |
| CP(C)C1=CNC2=NCCCCC2=C1 | CP(C)c1cnc2c(c1)CCCCN2 | -68.4 | -68.0 |